# Electron affinities of radicals, computed (gas phase, 298.15 K, machine-learned potential, ±0.02 eV)

radical,anion,electron affinity (eV)
[O]C(=O)N1CCC(C2CC2)C1,O=C([O-])N1CCC(C2CC2)C1,3.240
CS(=O)[CH]O[SiH2]C1CCC1,CS(=O)[CH-]O[SiH2]C1CCC1,1.627
COC1=NC(C(C)(C)C)=C[N]1,COc1nc(C(C)(C)C)c[n-]1,2.226
COCC1CC[N]1,COCC1CC[N-]1,0.863
O=S(=O)([N]C1CNC2SCCCCC12)c1cccc(NO)c1,O=S(=O)([N-]C1CNC2SCCCCC12)c1cccc(NO)c1,3.449
O=S(=O)(NC1CNC2SCCCCC12)c1cccc([N]O)c1,O=S(=O)(NC1CNC2SCCCCC12)c1cccc([N-]O)c1,2.061
[O]Nc1cccc(S(=O)(=O)NC2CNC3SCCCCC23)c1,O=S(=O)(NC1CNC2SCCCCC12)c1cccc(N[O-])c1,1.713
O=C1[CH]CC(C(F)(F)F)CC1[N+](=O)[O-],O=C1[CH-]CC(C(F)(F)F)CC1[N+](=O)[O-],2.607
[C]#Cc1cnccc1N,[C-]#Cc1cnccc1N,3.295
C#Cc1cnccc1[NH],C#Cc1cnccc1[NH-],2.550
CC(C)C1[N]C1S(C)=O,CC(C)C1[N-]C1S(C)=O,2.002
CC(C)C1N[C]1S(C)=O,CC(C)C1N[C-]1S(C)=O,1.848
[CH2]S(=O)C1NC1C(C)C,[CH2-]S(=O)C1NC1C(C)C,2.091
COC(=O)[C]1CC(=O)N(C(=O)OC)C1,COC(=O)[C-]1CC(=O)N(C(=O)OC)C1,2.041
COC(=O)C1[CH]C(=O)N(C(=O)OC)C1,COC(=O)C1[CH-]C(=O)N(C(=O)OC)C1,2.325